Calculated bond strengths (gas phase, 298.15 K, some bonds left out, machine-learned potential, ±0.5 kcal/mol)

**CCCC(C)(C)C1CC(C)NCO1**

bond,radicals formed,bond dissociation enthalpy (kcal/mol)
C-H,[CH2]C(C)(CCC)C1CC(C)NCO1 + [H],102.5
C-H,[CH2]C1CC(C(C)(C)CCC)OCN1 + [H],102.1
C-H,[CH2]CCC(C)(C)C1CC(C)NCO1 + [H],101.3
C-H,CCCC(C)(C)C1[CH]C(C)NCO1 + [H],101.2
N-H,CCCC(C)(C)C1CC(C)[N]CO1 + [H],98.9
C-H,CC[CH]C(C)(C)C1CC(C)NCO1 + [H],98.8
C-H,C[CH]CC(C)(C)C1CC(C)NCO1 + [H],98.3
C-H,CCCC(C)(C)C1CC(C)N[CH]O1 + [H],96.9
C-H,CCCC(C)(C)C1C[C](C)NCO1 + [H],95.2
C-H,CCCC(C)(C)[C]1CC(C)NCO1 + [H],94.3
C-C,[CH3] + [CH2]CC(C)(C)C1CC(C)NCO1,88.5
C-C,[CH2]C + [CH2]C(C)(C)C1CC(C)NCO1,87.7
C-C,CCC[C](C)C1CC(C)NCO1 + [CH3],87.1
C-C,[CH2]CC + C[C](C)C1CC(C)NCO1,86.2
C-C,CCC[C](C)C + CC1C[CH]OCN1,83.8

**C=CC1CCN(O)CC1**

bond,radicals formed,bond dissociation enthalpy (kcal/mol)
C-H,[CH]=CC1CCN(O)CC1 + [H],111.2
C-H,C=[C]C1CCN(O)CC1 + [H],108.1
C-H,C=CC1[CH]CN(O)CC1 + [H],100.6
C-C,[CH]=C + ON1CC[CH]CC1,100.2
C-H,C=CC1C[CH]N(O)CC1 + [H],95.7
C-H,C=C[C]1CCN(O)CC1 + [H],84.2
O-H,C=CC1CCN([O])CC1 + [H],74.9
N-O,C=CC1CC[N]CC1 + [OH],63.6

**CNc1cnncc1O**

bond,radicals formed,bond dissociation enthalpy (kcal/mol)
C-O,CNc1[c]cnnc1 + [OH],110.5
C-H,CNc1cnn[c]c1O + [H],107.9
C-H,CNc1[c]nncc1O + [H],107.9
C-N,C[NH] + Oc1[c]cnnc1,102.2
C-H,[CH2]Nc1cnncc1O + [H],92.1
N-H,C[N]c1cnncc1O + [H],86.3
O-H,CNc1cnncc1[O] + [H],80.6
C-N,[CH3] + [NH]c1cnncc1O,70.6

**C[Si](C)(C)C(Oc1nn[nH]n1)Oc1ncc(CCCO)o1**

bond,radicals formed,bond dissociation enthalpy (kcal/mol)
C-H,C[Si](C)(C)C(Oc1nn[nH]n1)Oc1n[c]c(CCCO)o1 + [H],119.3
C-C,C[Si](C)(C)C(Oc1nn[nH]n1)Oc1nc[c]o1 + [CH2]CCO,115.2
O-H,C[Si](C)(C)C(Oc1nn[nH]n1)Oc1ncc(CCC[O])o1 + [H],104.7
N-H,C[Si](C)(C)C(OC1=N[N]N=N1)Oc1ncc(CCCO)o1 + [H],101.8
C-H,[CH2][Si](C)(C)C(Oc1nn[nH]n1)Oc1ncc(CCCO)o1 + [H],101.4
C-H,C[Si](C)(C)C(Oc1nn[nH]n1)Oc1ncc(C[CH]CO)o1 + [H],100.5
C-O,C[Si](C)(C)C([O])Oc1nn[nH]n1 + OCCCc1cn[c]o1,96.3
C-O,C[Si](C)(C)C([O])Oc1ncc(CCCO)o1 + [c]1nn[nH]n1,96.3
C-H,C[Si](C)(C)[C](Oc1nn[nH]n1)Oc1ncc(CCCO)o1 + [H],95.2
C-H,C[Si](C)(C)C(Oc1nn[nH]n1)Oc1ncc(CC[CH]O)o1 + [H],95.2
C-Si,[CH3] + C[Si](C)C(Oc1nn[nH]n1)Oc1ncc(CCCO)o1,93.9
C-O,[CH2]CCc1cnc(OC(Oc2nn[nH]n2)[Si](C)(C)C)o1 + [OH],93.3
C-Si,C[Si](C)C + OCCCc1cnc(O[CH]Oc2nn[nH]n2)o1,87.9
C-C,[CH2]Cc1cnc(OC(Oc2nn[nH]n2)[Si](C)(C)C)o1 + [CH2]O,87.8
C-H,C[Si](C)(C)C(Oc1nn[nH]n1)Oc1ncc([CH]CCO)o1 + [H],85.5
C-C,[CH2]c1cnc(OC(Oc2nn[nH]n2)[Si](C)(C)C)o1 + [CH2]CO,75.1
C-O,C[Si](C)(C)[CH]Oc1ncc(CCCO)o1 + [O]c1nn[nH]n1,68.3
C-O,C[Si](C)(C)[CH]Oc1nn[nH]n1 + [O]c1ncc(CCCO)o1,50.3